Computed positions (Å) and forces (eV/Å, ±0.009), distorted molecules. Atoms in the order of the SMILES, hydrogens last

OCC[C@H](F)c1ccc(Cl)cc1

Energy above the relaxed shape: 1.333 eV

atom x y z Fx Fy Fz
O1 2.845 0.090 -0.719 -1.290 -0.888 -1.912
C2 2.020 1.170 -0.481 -2.382 -0.112 3.132
C3 0.930 1.228 -1.475 -0.308 -0.573 -1.643
C4 0.196 -0.103 -1.556 -5.121 3.439 0.175
F5 -0.858 0.098 -2.636 1.759 -0.341 1.468
C6 -0.624 -0.448 -0.291 -0.265 2.763 -2.954
C7 -1.836 0.208 0.014 -0.303 0.394 -1.855
C8 -2.501 -0.067 1.162 0.693 -1.299 1.813
C9 -1.814 -0.980 2.051 -1.625 0.331 1.640
Cl10 -2.696 -1.316 3.638 0.857 0.246 -1.459
C11 -0.577 -1.586 1.846 -3.117 2.187 -1.330
C12 -0.063 -1.251 0.576 2.991 -3.570 3.336
H13 3.537 0.143 -0.123 2.074 -0.043 1.613
H14 1.475 1.065 0.563 1.296 0.290 -1.550
H15 2.531 2.086 -0.521 0.887 1.259 0.243
H16 0.197 2.027 -1.289 0.385 -0.251 0.151
H17 1.428 1.433 -2.442 -0.570 -0.187 0.122
H18 0.734 -0.885 -1.873 2.113 -2.714 -1.100
H19 -2.323 0.843 -0.743 0.510 -0.256 0.401
H20 -3.480 0.368 1.408 0.680 -0.368 -0.007
H21 -0.215 -2.250 2.573 0.815 -0.681 0.486
H22 0.899 -1.747 0.434 -0.078 0.373 -0.771

Bond to hydrogen, length, relaxed length, force on H away from its neighbour:
O1–H13 0.915 0.959 2.617
C2–H14 1.182 1.094 -1.992
C2–H15 1.050 1.093 1.521
C3–H16 1.100 1.092 -0.413
C3–H17 1.107 1.090 -0.398
C4–H18 1.001 1.089 3.605
C7–H19 1.102 1.081 -0.649
C8–H20 1.099 1.079 -0.753
C11–H21 1.049 1.080 1.049
C12–H22 1.092 1.082 -0.138

COC(CN)(OC)C(C)C

Energy above the relaxed shape: 0.522 eV

atom x y z Fx Fy Fz
C1 -1.599 -1.822 -1.034 2.092 -0.536 0.062
O2 -0.908 -0.558 -1.038 -0.409 -0.432 0.119
C3 -0.194 -0.260 0.162 1.754 -0.463 -1.903
C4 0.902 -1.349 0.442 -1.467 0.302 -1.353
N5 1.709 -1.757 -0.688 2.262 0.930 1.399
O6 -0.980 -0.355 1.240 -2.340 0.625 2.084
C7 -2.103 0.572 1.290 -0.155 -1.377 1.205
C8 0.328 1.166 -0.052 2.195 -0.670 -0.728
C9 1.238 1.374 -1.347 -1.919 0.480 1.688
C10 1.082 1.663 1.191 -1.986 1.962 -1.056
H11 -2.175 -1.817 -1.938 -0.510 -0.059 -0.179
H12 -0.829 -2.665 -1.122 -1.077 0.902 0.202
H13 -2.184 -1.980 -0.125 -0.051 0.128 -0.234
H14 0.365 -2.196 0.842 -0.213 -0.346 0.027
H15 1.486 -0.994 1.241 1.012 0.404 0.824
H16 1.227 -1.798 -1.535 -1.217 -0.058 -1.267
H17 2.454 -1.055 -0.843 -0.655 -0.813 0.152
H18 -1.789 1.557 1.626 0.006 0.052 -0.129
H19 -2.828 0.146 2.038 0.892 0.398 -0.669
H20 -2.602 0.590 0.338 -0.069 0.250 -0.439
H21 -0.520 1.768 -0.223 -1.063 0.728 -0.070
H22 1.312 2.448 -1.493 0.177 0.060 -0.083
H23 2.195 0.969 -1.182 1.222 -0.419 0.049
H24 0.772 0.939 -2.204 -0.207 -0.329 -0.520
H25 2.011 1.216 1.314 1.599 -0.949 0.295
H26 1.243 2.752 1.048 0.097 -0.534 0.155
H27 0.464 1.567 2.071 0.032 -0.232 0.373

Bond to hydrogen, length, relaxed length, force on H away from its neighbour:
C1–H11 1.072 1.086 0.425
C1–H12 1.145 1.092 -1.404
C1–H13 1.092 1.090 -0.186
C4–H14 1.080 1.091 0.387
C4–H15 1.051 1.087 1.325
N5–H16 0.975 1.012 1.704
N5–H17 1.035 1.009 -1.045
C7–H18 1.087 1.091 0.009
C7–H19 1.125 1.087 -1.170
C7–H20 1.075 1.090 0.425
C8–H21 1.054 1.093 1.282
C9–H22 1.086 1.089 0.083
C9–H23 1.052 1.089 1.280
C9–H24 1.068 1.086 0.642
C10–H25 1.038 1.091 1.874
C10–H26 1.110 1.090 -0.530
C10–H27 1.080 1.088 0.306

CC(=O)N[C@H](CC=O)COC(F)(F)F

Energy above the relaxed shape: 1.465 eV

atom x y z Fx Fy Fz
C1 -0.115 -3.414 1.132 -0.005 -0.003 0.015
C2 0.139 -2.370 0.075 -0.009 -0.048 0.035
O3 0.068 -2.613 -1.115 -0.003 0.021 -0.049
N4 0.447 -1.127 0.550 -0.022 0.061 -0.020
C5 0.573 0.000 -0.348 0.045 -0.028 -0.007
C6 1.661 0.959 0.112 -0.006 0.024 -0.031
C7 1.500 1.503 1.502 -0.048 0.014 0.094
O8 0.676 1.116 2.301 0.049 -0.004 -0.062
C9 -0.784 0.670 -0.504 -0.007 -0.328 0.294
O10 -0.605 1.765 -1.420 -1.377 1.049 0.445
C11 -1.728 2.403 -1.769 -0.383 0.446 0.803
F12 -1.408 3.393 -2.584 -0.700 -0.291 1.264
F13 -2.598 1.606 -2.395 0.083 0.944 1.229
F14 -2.564 3.073 -0.399 2.369 -1.950 -3.895
H15 0.260 -4.368 0.776 0.001 0.008 -0.002
H16 -1.191 -3.506 1.278 0.015 0.001 -0.004
H17 0.347 -3.165 2.085 -0.009 0.003 -0.007
H18 0.343 -0.927 1.530 0.002 0.007 -0.002
H19 0.853 -0.411 -1.317 0.019 -0.010 0.000
H20 1.733 1.805 -0.575 0.012 -0.007 0.016
H21 2.634 0.461 0.081 0.006 -0.011 -0.009
H22 2.210 2.298 1.785 -0.004 -0.006 -0.009
H23 -1.490 -0.047 -0.921 -0.005 0.031 -0.015
H24 -1.148 1.049 0.449 -0.025 0.078 -0.082

Bond to hydrogen, length, relaxed length, force on H away from its neighbour:
C1–H15 1.085 1.085 -0.006
C1–H16 1.090 1.090 -0.015
C1–H17 1.088 1.088 -0.009
N4–H18 1.006 1.006 -0.001
C5–H19 1.089 1.089 0.009
C6–H20 1.092 1.092 -0.015
C6–H21 1.093 1.093 0.011
C7–H22 1.103 1.103 -0.009
C9–H23 1.089 1.089 -0.011
C9–H24 1.088 1.088 -0.036

C=CCC(=O)/C=C(\O)OC(C)=O

Energy above the relaxed shape: 0.169 eV

atom x y z Fx Fy Fz
C1 -0.682 1.171 -3.303 -1.933 1.305 1.059
C2 -0.515 -0.123 -3.038 -0.143 0.084 0.085
C3 -1.398 -0.913 -2.116 -0.010 -0.027 -0.021
C4 -0.603 -1.431 -0.939 0.022 -0.053 0.003
O5 -0.278 -2.630 -0.900 -0.003 0.034 0.006
C6 -0.235 -0.485 0.079 -0.008 0.003 0.009
C7 0.494 -0.942 1.138 0.006 -0.027 -0.004
O8 0.877 -2.185 1.267 -0.010 0.007 -0.015
O9 0.945 -0.240 2.207 0.003 0.014 0.004
C10 0.689 1.095 2.424 -0.017 0.032 0.004
C11 1.352 1.505 3.701 -0.013 0.003 -0.014
O12 0.043 1.795 1.704 0.021 -0.026 0.019
H13 -1.576 1.791 -2.817 2.091 -1.455 -1.135
H14 -0.017 1.698 -3.970 -0.051 0.069 0.021
H15 0.308 -0.664 -3.490 0.020 0.014 -0.022
H16 -2.209 -0.279 -1.755 0.009 0.008 -0.009
H17 -1.817 -1.778 -2.629 0.010 0.012 0.012
H18 -0.523 0.544 0.003 -0.003 0.007 -0.003
H19 0.515 -2.648 0.445 -0.002 0.004 0.002
H20 2.423 1.329 3.627 0.004 -0.002 0.002
H21 1.152 2.553 3.886 0.004 -0.006 -0.001
H22 0.974 0.895 4.519 0.002 0.000 -0.004

Bond to hydrogen, length, relaxed length, force on H away from its neighbour:
C1–H13 1.192 1.083 -2.789
C1–H14 1.079 1.079 -0.011
C2–H15 1.084 1.084 0.017
C3–H16 1.091 1.091 -0.005
C3–H17 1.089 1.089 -0.019
C6–H18 1.071 1.071 0.008
O8–H19 1.010 1.010 -0.003
C11–H20 1.088 1.088 0.004
C11–H21 1.083 1.083 -0.007
C11–H22 1.088 1.088 -0.004

C[S@](=O)/C=N\OC(=O)Cc1ccc(F)cc1

Energy above the relaxed shape: 6.097 eV

atom x y z Fx Fy Fz
C1 0.124 0.125 -2.227 -3.085 -0.116 -2.036
S2 1.810 -0.369 -2.222 -1.513 0.217 10.663
O3 2.365 -0.238 -3.445 3.357 0.435 -9.123
C4 1.654 -2.151 -1.842 -2.944 -1.203 0.182
N5 1.023 -2.768 -0.850 2.309 2.705 -0.829
O6 0.891 -1.660 0.268 1.469 -0.393 -4.831
C7 0.284 -2.156 1.298 1.747 5.485 1.440
O8 -0.075 -3.220 1.411 -2.720 -6.658 1.241
C9 0.266 -0.990 2.260 -14.483 -1.103 -6.009
C10 -0.459 0.263 1.540 11.202 -2.921 3.472
C11 0.499 1.239 1.214 3.480 2.103 -0.191
C12 0.074 2.385 0.620 -0.521 2.765 -1.860
C13 -1.399 2.477 0.300 4.636 5.777 -1.763
F14 -1.882 3.640 -0.369 1.234 -1.772 0.828
C15 -2.250 1.637 0.710 -3.591 -5.787 2.551
C16 -1.673 0.462 1.458 -10.806 0.389 -2.734
H17 -0.442 -0.118 -1.296 0.927 0.556 -0.397
H18 -0.402 -0.585 -3.008 0.796 1.723 0.974
H19 0.025 1.292 -2.550 0.438 -3.005 0.835
H20 1.847 -2.725 -2.786 -0.048 0.075 1.107
H21 -0.398 -1.283 3.107 -0.462 -0.149 -0.819
H22 0.976 -0.943 2.775 11.802 2.059 6.345
H23 1.712 1.226 1.465 -3.565 -0.550 -0.612
H24 0.827 3.289 0.304 -2.216 -2.435 0.847
H25 -3.354 1.601 0.488 1.511 0.467 0.315
H26 -2.418 -0.394 1.589 1.043 1.337 0.410

Bond to hydrogen, length, relaxed length, force on H away from its neighbour:
C1–H17 1.116 1.087 -0.922
C1–H18 1.179 1.087 -2.037
C1–H19 1.215 1.087 -3.144
C4–H20 1.122 1.084 -0.978
C9–H21 1.115 1.087 -0.308
C9–H22 0.878 1.091 13.370
C11–H23 1.239 1.081 -3.609
C12–H24 1.218 1.079 -3.396
C15–H25 1.127 1.079 -1.558
C16–H26 1.142 1.082 -1.635

C=CCNC(=S)Nc1ccc(F)cc1

Energy above the relaxed shape: 0.493 eV

atom x y z Fx Fy Fz
C1 -1.486 -1.048 -3.612 -0.005 0.035 0.028
C2 -1.975 -0.744 -2.411 -0.025 0.028 -0.024
C3 -1.948 0.634 -1.834 0.218 0.188 0.301
N4 -1.141 0.638 -0.626 -0.577 1.678 1.992
C5 -1.295 1.637 0.456 0.727 -4.549 -4.936
S6 -2.448 2.734 0.377 -1.343 1.653 0.384
N7 -0.387 1.452 1.389 0.804 1.029 2.084
C8 0.667 0.523 1.531 0.061 -0.246 -0.168
C9 0.422 -0.851 1.503 -0.069 0.031 0.036
C10 1.466 -1.754 1.655 -0.023 0.005 0.014
C11 2.742 -1.266 1.865 0.047 0.010 0.013
F12 3.752 -2.135 2.021 -0.026 0.020 -0.003
C13 3.012 0.089 1.926 0.006 -0.017 -0.018
C14 1.966 0.985 1.744 -0.117 0.049 -0.011
H15 -1.036 -0.289 -4.238 -0.001 -0.006 0.003
H16 -1.533 -2.054 -4.002 0.003 -0.030 -0.013
H17 -2.421 -1.516 -1.794 0.004 -0.004 0.010
H18 -2.945 0.968 -1.551 -0.055 -0.024 -0.044
H19 -1.559 1.348 -2.563 -0.043 0.000 -0.101
H20 -0.311 0.067 -0.632 0.010 0.179 0.020
H21 -0.443 2.225 2.031 0.388 -0.082 0.462
H22 -0.591 -1.209 1.377 0.024 0.021 -0.027
H23 1.296 -2.821 1.633 -0.003 0.014 -0.001
H24 4.023 0.428 2.094 -0.015 0.002 0.001
H25 2.154 2.049 1.763 0.008 0.017 -0.002

Bond to hydrogen, length, relaxed length, force on H away from its neighbour:
C1–H15 1.082 1.082 -0.006
C1–H16 1.080 1.080 0.033
C2–H17 1.084 1.084 0.007
C3–H18 1.089 1.089 0.032
C3–H19 1.092 1.092 0.052
N4–H20 1.007 1.007 -0.093
N7–H21 1.006 1.006 0.210
C9–H22 1.082 1.082 -0.026
C10–H23 1.081 1.081 -0.013
C13–H24 1.079 1.079 -0.013
C14–H25 1.081 1.081 0.018

C=C(C)c1ccc(-c2ccc(Cl)cc2)s1

Energy above the relaxed shape: 0.294 eV

atom x y z Fx Fy Fz
C1 -1.371 -3.786 -0.787 -0.021 -0.017 0.013
C2 -0.472 -3.063 -1.470 -0.060 0.014 0.088
C3 0.187 -3.602 -2.707 0.007 -0.010 0.028
C4 -0.074 -1.716 -1.062 1.246 0.421 -1.232
C5 0.901 -0.926 -1.729 -3.826 1.761 5.796
C6 1.012 0.347 -1.011 0.332 -0.946 -1.023
C7 0.198 0.488 0.084 0.170 -0.183 -0.340
C8 0.089 1.634 0.988 0.017 0.001 -0.037
C9 0.386 2.922 0.530 0.008 0.040 0.021
C10 0.302 4.018 1.376 -0.012 -0.031 0.003
C11 -0.095 3.831 2.694 0.021 0.027 -0.018
Cl12 -0.206 5.196 3.751 -0.005 -0.007 0.001
C13 -0.405 2.566 3.171 -0.020 -0.020 0.039
C14 -0.309 1.475 2.318 0.003 0.007 -0.023
S15 -0.767 -0.923 0.307 0.192 -0.095 -0.289
H16 -1.849 -3.407 0.106 0.004 -0.011 -0.010
H17 -1.645 -4.777 -1.115 -0.010 -0.021 -0.001
H18 -0.027 -2.969 -3.569 -0.005 0.014 -0.018
H19 -0.170 -4.606 -2.919 -0.004 -0.010 -0.007
H20 1.271 -3.639 -2.588 -0.008 -0.002 0.004
H21 1.419 -1.198 -2.532 1.972 -1.036 -3.060
H22 1.717 1.103 -1.322 -0.006 0.115 0.083
H23 0.667 3.070 -0.503 -0.001 -0.007 -0.004
H24 0.528 5.012 1.018 0.005 0.002 -0.002
H25 -0.710 2.438 4.200 0.007 0.006 -0.020
H26 -0.531 0.487 2.697 -0.003 -0.014 0.010

Bond to hydrogen, length, relaxed length, force on H away from its neighbour:
C1–H16 1.081 1.081 -0.014
C1–H17 1.079 1.079 0.022
C3–H18 1.091 1.091 0.023
C3–H19 1.086 1.086 0.012
C3–H20 1.091 1.091 -0.007
C5–H21 0.994 1.079 3.785
C6–H22 1.079 1.079 0.053
C9–H23 1.081 1.081 0.003
C10–H24 1.080 1.080 0.004
C13–H25 1.081 1.081 -0.022
C14–H26 1.081 1.081 0.017

CC#C/C=C/C(=O)CO

Energy above the relaxed shape: 0.273 eV

atom x y z Fx Fy Fz
C1 3.078 0.118 3.021 0.001 0.018 0.020
C2 2.045 0.351 2.020 -0.028 0.009 -0.034
C3 1.190 0.539 1.186 0.036 -0.019 0.046
C4 0.195 0.800 0.210 -0.056 0.029 -0.053
C5 -0.473 -0.156 -0.457 0.063 -0.128 -0.098
C6 -1.492 0.204 -1.459 -0.549 0.552 0.456
O7 -1.788 1.352 -1.735 0.238 0.403 -0.109
C8 -2.265 -0.874 -2.119 3.349 -2.734 -1.659
O9 -3.122 -0.466 -3.091 -0.860 0.823 -0.125
H10 3.951 0.738 2.820 -0.007 -0.003 0.001
H11 3.389 -0.924 3.021 0.003 -0.013 0.000
H12 2.709 0.366 4.015 0.001 -0.003 -0.019
H13 -0.041 1.834 -0.014 0.009 -0.016 -0.002
H14 -0.278 -1.205 -0.276 -0.001 0.005 -0.001
H15 -1.425 -1.549 -2.658 -1.334 1.171 1.136
H16 -2.668 -1.565 -1.409 -0.656 -0.268 0.660
H17 -3.083 0.498 -3.028 -0.207 0.173 -0.218

Bond to hydrogen, length, relaxed length, force on H away from its neighbour:
C1–H10 1.089 1.089 -0.008
C1–H11 1.087 1.087 0.013
C1–H12 1.089 1.089 -0.018
C4–H13 1.084 1.084 -0.017
C5–H14 1.082 1.082 -0.005
C8–H15 1.205 1.096 -2.094
C8–H16 1.070 1.096 0.858
O9–H17 0.967 0.967 0.150